# Computed bonds broken and formed (isolated molecules, 298.15 K, bond dissociation enthalpies in kJ/mol, ±2 kJ/mol)

C=NC(=O)Cc1ccco1 + hydrogen fluoride, F → 2-fluorofuran, Fc1ccco1 + C=NC(C)=O: ΔH 62 kJ/mol
  broken: C-C in C=NC(=O)Cc1ccco1 444, F-H in hydrogen fluoride, F 570
  formed: C-F in 2-fluorofuran, Fc1ccco1 547, C-H in C=NC(C)=O 405